# Bond dissociation enthalpy by substituent, calculated (gas phase, 298.15 K, machine-learned potential, ±0.5 kcal/mol)

substituent: molecule, product, bond dissociation enthalpy (kcal/mol)
cyano: C=CCC(=O)OCC#N, C=CCC([O])=O + [CH2]C#N, 76.8
methylthio: C=CCC(=O)OCSC, C=CCC([O])=O + [CH2]SC, 81.2
carboxy: C=CCC(=O)OCC(=O)O, C=CCC([O])=O + [CH2]C(=O)O, 83.3
mercapto: C=CCC(=O)OCS, C=CCC([O])=O + [CH2]S, 83.5
nitro: C=CCC(=O)OC[N+](=O)[O-], C=CCC([O])=O + [CH2][N+](=O)[O-], 88.0
amino: C=CCC(=O)OCN, C=CCC([O])=O + [CH2]N, 88.8
methoxy: C=CCC(=O)OCOC, C=CCC([O])=O + [CH2]OC, 89.8
hydroxy: C=CCC(=O)OCO, C=CCC([O])=O + [CH2]O, 93.3

acetamido: CC(=O)Nc1ccc2ccc(C#N)cc2n1, CC(=O)Nc1ccc2ccc(C#N)[c]c2n1 + [H], 116.6
carbamoyl: N#Cc1ccc2ccc(C(N)=O)nc2c1, N#Cc1[c]c2nc(C(N)=O)ccc2cc1 + [H], 116.6
methyl: Cc1ccc2ccc(C#N)cc2n1, Cc1ccc2ccc(C#N)[c]c2n1 + [H], 116.7
ethyl: CCc1ccc2ccc(C#N)cc2n1, CCc1ccc2ccc(C#N)[c]c2n1 + [H], 116.7
H: N#Cc1ccc2cccnc2c1, N#Cc1[c]c2ncccc2cc1 + [H], 116.8
carboxy: N#Cc1ccc2ccc(C(=O)O)nc2c1, N#Cc1[c]c2nc(C(=O)O)ccc2cc1 + [H], 116.9
fluoro: N#Cc1ccc2ccc(F)nc2c1, N#Cc1[c]c2nc(F)ccc2cc1 + [H], 117.1
chloro: N#Cc1ccc2ccc(Cl)nc2c1, N#Cc1[c]c2nc(Cl)ccc2cc1 + [H], 117.1

H: COC(=O)C(C)C, [CH2]C(C)C(=O)OC + [H], 102.1
methoxycarbonyl: COC(=O)CC(C)C(=O)OC, [CH2]C(CC(=O)OC)C(=O)OC + [H], 102.1
carboxy: COC(=O)C(C)CC(=O)O, [CH2]C(CC(=O)O)C(=O)OC + [H], 102.2
chloro: COC(=O)C(C)CCl, [CH2]C(CCl)C(=O)OC + [H], 102.3
ethynyl: C#CCC(C)C(=O)OC, C#CCC([CH2])C(=O)OC + [H], 102.3
methylthio: COC(=O)C(C)CSC, [CH2]C(CSC)C(=O)OC + [H], 102.4
phenyl: COC(=O)C(C)Cc1ccccc1, [CH2]C(Cc1ccccc1)C(=O)OC + [H], 102.4
fluoro: COC(=O)C(C)CF, [CH2]C(CF)C(=O)OC + [H], 102.5